# Electron affinities of radicals, computed (isolated molecules, 298.15 K, ±1.9 kJ/mol)

radical	anion	electron affinity (kJ/mol)
Cc1occc1[O]	Cc1occc1[O-]	153.7
CC#CCC[O]	CC#CCC[O-]	189.8
CC(=O)[CH]SC(C)=O	CC(=O)[CH-]SC(C)=O	203.1
[CH2]C(=O)CSC(C)=O	[CH2-]C(=O)CSC(C)=O	210.0
[CH2]C(=O)SCC(C)=O	[CH2-]C(=O)SCC(C)=O	247.7